**Calculated geometry and vibrations of FC/C=C/C=N/Cl, C4H5ClFN (isolated molecules, Å, at the energy minimum)**

Harmonic vibrations (cm^-1): 88, 106, 124, 211, 252, 334, 403, 442, 675, 739, 788, 950, 973, 1009, 1045, 1131, 1186, 1259, 1276, 1317, 1359, 1426, 1505, 1619, 1708, 3044, 3086, 3109, 3157, 3211
Zero-point energy: 53.7 kcal/mol
Entropy at 298.15 K (vibrations below 60 cm^-1 counted as 60): 365.0 J/(mol K)
Rotational constants (GHz): 12.112, 0.633, 0.604

12
FC/C=C/C=N/Cl
H -0.85 -1.25 -0.53
F -0.90 1.93 -1.53
H 0.62 1.33 0.26
C -1.31 0.61 -1.57
H -1.13 0.23 -2.58
C -0.58 -0.20 -0.56
H 0.74 -1.64 1.27
C 1.00 -0.58 1.24
N 1.88 -0.07 2.02
C 0.34 0.28 0.28
H -2.39 0.59 -1.38
Cl 2.58 -1.23 3.09